**Conformers, calculated (isolated molecules, atoms numbered as in the SMILES, hydrogens last, machine-learned potential, ±0.4 kJ/mol)**

CS(=O)(=O)CC(=O)Nc1cccc(Br)c1

conformer: shape | ΔE (kJ/mol)
- 1: C1-S2-C5-C6 55°; S2-C5-C6-O7 -127°; C5-C6-N8-C9 -178°; C6-N8-C9-C10 173°; hydrogen bond N8-H···O3 2.05 Å | 0.0
- 2: C1-S2-C5-C6 56°; S2-C5-C6-O7 -129°; C5-C6-N8-C9 -180°; C6-N8-C9-C10 -5°; hydrogen bond N8-H···O4 2.03 Å | 0.2
- 3: C1-S2-C5-C6 -179°; S2-C5-C6-O7 -138°; C5-C6-N8-C9 180°; C6-N8-C9-C10 175°; hydrogen bond N8-H···O3 2.01 Å | 7.5
- 4: C1-S2-C5-C6 179°; S2-C5-C6-O7 138°; C5-C6-N8-C9 -178°; C6-N8-C9-C10 1°; hydrogen bond N8-H···O4 2.00 Å | 7.6

CN(C[Si](C)(C)C)C(=O)CCc1ccccc1

- 1: C1-N2-C3-Si4 -81°; N2-C3-Si4-C5 -49°; C1-N2-C8-O9 178°; N2-C8-C10-C11 156°; C8-C10-C11-C12 -68° | 0.0
- 2: C1-N2-C3-Si4 -77°; N2-C3-Si4-C5 -31°; C1-N2-C8-O9 -4°; N2-C8-C10-C11 -160°; C8-C10-C11-C12 76° | 1.8
- 3: C1-N2-C3-Si4 -90°; N2-C3-Si4-C5 -93°; C1-N2-C8-O9 1°; N2-C8-C10-C11 -143°; C8-C10-C11-C12 74° | 2.8
- 4: C1-N2-C3-Si4 -95°; N2-C3-Si4-C5 178°; C1-N2-C8-O9 -178°; N2-C8-C10-C11 -167°; C8-C10-C11-C12 78° | 3.6
- 5: C1-N2-C3-Si4 81°; N2-C3-Si4-C5 47°; C1-N2-C8-O9 -175°; N2-C8-C10-C11 -176°; C8-C10-C11-C12 179° | 5.3

CC[C@H]1CCC(=O)[C@@H](C=O)C1

- 1: C1-C2-C3-C4 174°; C6-C8-C9-O10 130° | 0.0
- 2: C1-C2-C3-C4 64°; C6-C8-C9-O10 130° | 0.2
- 3: C1-C2-C3-C4 64°; C6-C8-C9-O10 -132° | 1.9
- 4: C1-C2-C3-C4 173°; C6-C8-C9-O10 -132° | 1.9
- 5: C1-C2-C3-C4 -63°; C6-C8-C9-O10 -132° | 5.3

CS(=O)(=O)CC[C@H](Cl)C=O

- 1: C1-S2-C5-C6 173°; S2-C5-C6-C7 59°; C5-C6-C7-Cl8 177°; C6-C7-C9-O10 4° | 0.0
- 2: C1-S2-C5-C6 -178°; S2-C5-C6-C7 -74°; C5-C6-C7-Cl8 -62°; C6-C7-C9-O10 -7° | 1.2
- 3: C1-S2-C5-C6 70°; S2-C5-C6-C7 75°; C5-C6-C7-Cl8 -172°; C6-C7-C9-O10 -3° | 3.9
- 4: C1-S2-C5-C6 -74°; S2-C5-C6-C7 173°; C5-C6-C7-Cl8 55°; C6-C7-C9-O10 -13° | 4.4
- 5: C1-S2-C5-C6 -178°; S2-C5-C6-C7 -176°; C5-C6-C7-Cl8 60°; C6-C7-C9-O10 -11° | 4.8

CC(C)C/C=C/CBr

- 1: C1-C2-C4-C5 63°; C2-C4-C5-C6 -120°; C5-C6-C7-Br8 -114° | 0.0
- 2: C1-C2-C4-C5 -63°; C2-C4-C5-C6 117°; C5-C6-C7-Br8 -115° | 1.0
- 3: C1-C2-C4-C5 -63°; C2-C4-C5-C6 -113°; C5-C6-C7-Br8 -114° | 2.4
- 4: C1-C2-C4-C5 62°; C2-C4-C5-C6 -115°; C5-C6-C7-Br8 -113° | 2.9
- 5: C1-C2-C4-C5 62°; C2-C4-C5-C6 113°; C5-C6-C7-Br8 -115° | 3.9

CC(C)C/C=C\CBr

- 1: C1-C2-C4-C5 66°; C2-C4-C5-C6 -114°; C5-C6-C7-Br8 111° | 0.0
- 2: C1-C2-C4-C5 65°; C2-C4-C5-C6 -112°; C5-C6-C7-Br8 -110° | 1.2
- 3: C1-C2-C4-C5 -60°; C2-C4-C5-C6 -93°; C5-C6-C7-Br8 103° | 2.4
- 4: C1-C2-C4-C5 66°; C2-C4-C5-C6 -107°; C5-C6-C7-Br8 115° | 3.1
- 5: C1-C2-C4-C5 -57°; C2-C4-C5-C6 -105°; C5-C6-C7-Br8 -108° | 3.7